# Geometry (calculated, gas phase, Å, at the energy minimum)

## CN(C[Si](C)(C)C)C(=O)CF, C7H16FNOSi

Rotational constants (GHz): 1.704, 0.518, 0.467

27
C7H16FNOSi
H 1.97 1.80 -1.65
H -0.09 -0.63 -3.55
H 2.28 -0.59 1.80
C -0.07 1.13 0.30
H -1.58 -2.38 1.55
H -0.63 -0.50 3.90
C 1.60 0.78 -1.50
H 2.20 0.31 -0.72
C -1.51 -1.52 0.89
H -1.30 -1.88 -0.12
H 1.71 -1.67 0.52
H -1.51 0.84 3.17
C -0.56 0.31 3.17
C -0.84 0.59 -1.93
C -0.55 0.35 -3.40
H 1.74 0.22 -2.42
H 0.21 1.00 3.51
O -2.00 0.58 -1.54
H -1.03 1.66 0.32
F 0.29 1.31 -3.93
C 1.47 -1.25 1.50
N 0.21 0.78 -1.09
H 1.43 -2.08 2.21
H -2.48 -1.02 0.85
H 0.70 1.83 0.63
Si -0.18 -0.36 1.47
H -1.50 0.39 -3.92

## CN(C[Si](C)(C)C)C(=O)CN, C7H18N2OSi

Rotational constants (GHz): 1.608, 0.525, 0.472

29
C7H18N2OSi
N 2.07 -0.99 -3.55
H -2.09 -1.92 -1.26
C -1.12 -1.87 -0.75
H 1.96 1.57 2.16
Si -0.32 0.91 1.50
H -1.12 1.42 -0.78
C -1.24 2.34 2.27
H 0.01 -0.38 3.59
C 0.45 -0.26 -1.79
H 1.68 -0.29 -4.16
H -1.47 -0.90 2.77
H 1.57 2.19 0.55
H -0.80 2.60 3.24
C -0.43 -0.59 2.61
H 1.46 -2.15 -1.94
C 1.47 1.34 1.22
H -0.47 -2.65 -1.15
H -2.21 0.27 -0.01
C 1.04 -1.41 -2.62
H -2.29 2.10 2.43
H 0.11 -1.44 2.19
H 2.00 0.50 0.76
H 2.79 -0.50 -3.03
H -1.18 3.23 1.64
C -1.15 0.53 -0.16
N -0.52 -0.56 -0.89
H -1.28 -2.09 0.30
O 0.85 0.89 -1.95
H 0.24 -1.90 -3.18

## CN(C[Si](C)(C)C)C(=O)C[N+](=O)[O-], C7H16N2O3Si

Rotational constants (GHz): 1.483, 0.347, 0.328

29
C7H16N2O3Si
C -0.91 1.27 -1.39
N -0.88 0.46 -0.18
H 2.18 -2.65 0.87
N -3.75 0.55 -1.15
H 0.35 1.87 0.71
C 2.85 0.35 2.05
H 0.78 -2.21 1.86
H 2.40 0.22 3.03
O -1.83 -1.04 1.23
H -1.38 2.24 -1.20
H 3.42 -0.55 -1.06
H 3.10 1.41 1.93
C -1.85 -0.42 0.17
H -2.64 -1.09 -1.76
H 1.84 -0.29 -1.78
O -3.89 1.38 -0.26
H 2.76 1.08 -1.14
C 2.50 0.03 -0.98
C 1.28 -2.03 0.91
H 3.79 -0.21 2.04
H -3.67 -1.36 -0.34
C -2.97 -0.68 -0.82
C 0.13 0.81 0.82
H -0.31 0.66 1.80
H 0.60 -2.37 0.12
H -1.46 0.77 -2.19
H 0.11 1.42 -1.73
O -4.23 0.63 -2.27
Si 1.71 -0.23 0.70

## CN(C[Si](C)(C)C)C(=O)Cc1cccs1, C11H19NOSSi

Rotational constants (GHz): 0.607, 0.415, 0.303

34
C11H19NOSSi
H 2.14 2.63 2.29
H 1.36 -1.47 2.79
C 0.32 -1.49 2.45
S -0.66 -0.26 -2.97
C 2.07 1.55 2.20
H -1.95 1.64 -3.79
Si 1.26 1.09 0.57
H 3.28 1.44 -0.84
H 1.20 -0.95 -0.78
C -0.50 1.67 0.53
H -0.56 2.74 0.76
C -2.96 0.52 -2.19
N 0.31 -1.57 1.00
O -1.64 -2.72 1.09
C 2.26 1.83 -0.83
H -3.88 1.08 -2.10
H -0.19 -0.60 2.81
C 1.31 -0.79 0.29
H 2.31 -1.18 0.56
H -1.36 -3.24 -1.29
C -1.42 -1.16 -1.71
H 0.23 -2.51 -1.51
H -1.12 1.14 1.25
C -2.64 -0.62 -1.40
C -1.97 0.84 -3.08
H -0.18 -2.36 2.86
H 1.50 1.18 3.05
H 2.32 2.92 -0.73
C -0.76 -2.35 -1.09
H -3.28 -1.03 -0.63
H -0.95 1.52 -0.46
H 1.80 1.61 -1.79
H 3.08 1.14 2.26
C -0.73 -2.23 0.43

## CN(Cc1ccc(C#N)cc1)C(=O)CC(C)(C)C, C15H20N2O

Rotational constants (GHz): 0.719, 0.225, 0.199

38
C15H20N2O
C -1.91 1.34 -0.70
H 1.47 -3.52 0.35
H 4.19 -2.27 -0.25
O 0.41 -0.59 -2.32
H -0.89 1.24 -2.58
N 0.52 1.28 -1.07
H 2.85 -0.86 -1.81
C -3.67 1.98 0.84
H 2.03 -3.13 -1.28
H 1.92 -0.12 1.81
H 0.48 -2.52 -0.73
H -4.23 2.74 1.36
C 3.60 -1.89 0.59
C -0.76 1.71 -1.61
H 2.97 0.39 -0.58
C 1.50 -2.74 -0.41
C -2.24 -0.00 -0.50
C -2.63 2.32 -0.02
H 1.98 1.72 0.37
H 0.41 -0.66 1.06
C -3.27 -0.36 0.35
N -5.91 -0.02 2.64
C -5.05 0.27 1.92
H 3.56 -2.66 1.36
H 1.18 3.12 -0.35
H 4.14 -1.03 1.00
C 1.02 0.08 -1.50
H -3.53 -1.40 0.50
H 1.32 -1.75 2.10
H -0.73 2.79 -1.74
H -1.68 -0.76 -1.04
H -2.38 3.36 -0.17
C -3.98 0.63 1.03
C 1.41 -0.97 1.34
C 2.20 -1.50 0.14
C 1.03 2.10 0.01
H 0.33 2.12 0.84
C 2.34 -0.42 -0.95

## CN(Cc1ccc(C#N)cc1)C(=O)CC1CCC1, C15H18N2O

Rotational constants (GHz): 0.740, 0.193, 0.167

36
C15H18N2O
C -2.36 3.20 -1.91
H -2.84 4.13 -1.62
H 1.75 0.51 2.15
C 1.60 -3.92 1.40
H -1.46 -0.73 3.00
H -1.84 2.87 -4.09
H -0.60 3.57 -0.67
H 2.73 -2.49 -1.47
H -0.96 4.18 -3.28
H -3.11 2.42 -1.99
N 2.81 -5.96 -1.18
H -1.55 -1.33 1.34
C 2.14 -3.81 0.12
H -0.75 1.20 -2.58
H 0.81 -0.47 3.28
C -1.42 1.72 0.03
C 1.95 -1.41 0.22
H -2.33 0.20 1.78
H 1.47 -4.89 1.85
C 1.41 -1.51 1.51
C -1.16 2.72 -1.07
H -2.07 2.15 0.79
H -1.95 0.85 -0.38
C 2.51 -5.00 -0.60
C 1.24 -2.76 2.08
C 0.98 -0.25 2.23
C -1.46 -0.43 1.95
C -0.49 2.24 -2.38
H 0.58 2.37 -2.47
C -0.13 1.25 0.69
C 2.31 -2.56 -0.47
O 0.95 1.71 0.36
N -0.24 0.30 1.67
H 0.83 -2.84 3.08
H 2.08 -0.44 -0.23
C -1.43 3.20 -3.14